Enthalpies of isomers of C16H23N (calculated, isolated molecules, 298.15 K, machine-learned potential, ±1.1 kJ/mol)

| isomer | ΔH relative to the lowest isomer listed (kJ/mol) |
| --- | --- |
| C=C[C@@H](Cc1ccccc1)N/C=C/C(C)(C)C | 0.0 |
| C=C[C@@H](Cc1ccccc1)N/C=C\C(C)(C)C | 2.3 |